Interaction energies (computed, gas phase, molecules kept rigid in the shapes that they have in contact, zero with the same shapes far apart, ±0.004 eV)

O=C(S)CCl and acetone, CC(C)=O, S···O:

distance (Å),energy (eV)
2.98,-0.131
3.18,-0.262
3.38,-0.291
3.58,-0.275
3.78,-0.240
4.08,-0.185
4.38,-0.138
4.88,-0.085
5.38,-0.054
6.38,-0.023
7.38,-0.012
9.38,-0.004

C/C(CO)=N/O and thiophene, c1ccsc1, O···S:

distance (Å),energy (eV)
3.10,-0.118
3.30,-0.204
3.50,-0.224
3.70,-0.212
3.90,-0.188
4.20,-0.147
4.50,-0.111
5.00,-0.068
5.50,-0.042
6.50,-0.017
7.50,-0.008
9.50,-0.002

OCCBr and acetonitrile, CC#N, Br···C:

distance (Å),energy (eV)
3.19,-0.200
3.39,-0.293
3.59,-0.316
3.79,-0.302
3.99,-0.270
4.29,-0.215
4.59,-0.165
5.09,-0.104
5.59,-0.066
6.59,-0.029
7.59,-0.014
9.59,-0.005

glyoxal, O=CC=O and neopentane, CC(C)(C)C, C···C:

distance (Å),energy (eV)
3.09,-0.049
3.29,-0.094
3.49,-0.103
3.69,-0.097
3.89,-0.084
4.19,-0.064
4.49,-0.047
4.99,-0.028
5.49,-0.016
6.49,-0.007
7.49,-0.003
9.49,-0.001

CCCOC and toluene, Cc1ccccc1, O···C:

distance (Å),energy (eV)
2.98,-0.079
3.18,-0.140
3.38,-0.155
3.58,-0.147
3.78,-0.131
4.08,-0.103
4.38,-0.078
4.88,-0.048
5.38,-0.030
6.38,-0.013
7.38,-0.006
9.38,-0.002

O=C(O)NO and dimethylamine, CNC, H···N:

distance (Å),energy (eV)
1.22,-0.202
1.42,-0.691
1.62,-0.792
1.82,-0.738
2.02,-0.632
2.32,-0.465
2.62,-0.331
3.12,-0.186
3.62,-0.109
4.62,-0.042
5.62,-0.019
7.62,-0.006